# Bond lengths and angles, computed (isolated molecules, atoms numbered as in the SMILES, hydrogens last)

## Nc1ccc(NCC(=O)O)cc1

bond: length (Å)
N1-C2: 1.406
C2:C3: 1.397
C3:C4: 1.384
C4:C5: 1.399
C5-N6: 1.398
N6-C7: 1.435
C7-C8: 1.504
C8=O9: 1.202
C8-O10: 1.344
C5:C11: 1.394
C11:C12: 1.393
C12:C2: 1.390

angle: value (degrees)
N1-C2-C3: 120.6
N1-C2-C12: 121.2
C3-C2-C12: 118.1
C2-C3-C4: 121.0
C3-C4-C5: 121.0
C4-C5-N6: 119.6
C4-C5-C11: 118.0
N6-C5-C11: 122.3
C5-N6-C7: 118.8
N6-C7-C8: 109.6
C7-C8-O9: 125.2
C7-C8-O10: 111.4
O9-C8-O10: 123.4
C5-C11-C12: 120.7

## O=C(O)CNC1CC1

bond: length (Å)
O1=C2: 1.202
C2-O3: 1.348
C2-C4: 1.515
C4-N5: 1.442
N5-C6: 1.438
C6-C7: 1.495
C7-C8: 1.506
C8-C6: 1.500

angle: value (degrees)
O1-C2-O3: 123.0
O1-C2-C4: 125.4
O3-C2-C4: 111.6
C2-C4-N5: 114.6
C4-N5-C6: 113.0
N5-C6-C7: 116.8
N5-C6-C8: 116.3
C7-C6-C8: 60.4
C6-C7-C8: 59.9
C7-C8-C6: 59.7

## O=C(O)CNC1CCC1

bond: length (Å)
O1=C2: 1.199
C2-O3: 1.338
C2-C4: 1.525
C4-N5: 1.457
N5-C6: 1.449
C6-C7: 1.535
C7-C8: 1.545
C8-C9: 1.545
C9-C6: 1.550

angle: value (degrees)
O1-C2-O3: 123.1
O1-C2-C4: 123.2
O3-C2-C4: 113.7
C2-C4-N5: 110.9
C4-N5-C6: 113.1
N5-C6-C7: 117.4
N5-C6-C9: 121.3
C7-C6-C9: 88.6
C6-C7-C8: 87.9
C7-C8-C9: 88.4
C8-C9-C6: 87.3

## O=C(O)CN[C@@H]1CO1

bond: length (Å)
O1=C2: 1.202
C2-O3: 1.344
C2-C4: 1.503
C4-N5: 1.449
N5-C6: 1.406
C6-C7: 1.452
C7-O8: 1.436
O8-C6: 1.445

angle: value (degrees)
O1-C2-O3: 123.4
O1-C2-C4: 124.9
O3-C2-C4: 111.7
C2-C4-N5: 109.7
C4-N5-C6: 113.3
N5-C6-C7: 121.6
N5-C6-O8: 118.9
C7-C6-O8: 59.5
C6-C7-O8: 60.0
C7-O8-C6: 60.5

## O=C(O)CNCC(=O)O

bond: length (Å)
O1=C2: 1.202
C2-O3: 1.343
C2-C4: 1.515
C4-N5: 1.446
N5-C6: 1.462
C6-C7: 1.523
C7=O8: 1.198
C7-O9: 1.338

angle: value (degrees)
O1-C2-O3: 123.8
O1-C2-C4: 124.7
O3-C2-C4: 111.5
C2-C4-N5: 113.6
C4-N5-C6: 114.2
N5-C6-C7: 111.3
C6-C7-O8: 122.8
C6-C7-O9: 114.2
O8-C7-O9: 123.0

## O=C(O)CNCCO

bond: length (Å)
O1=C2: 1.207
C2-O3: 1.342
C2-C4: 1.514
C4-N5: 1.438
N5-C6: 1.458
C6-C7: 1.522
C7-O8: 1.412

angle: value (degrees)
O1-C2-O3: 122.5
O1-C2-C4: 126.0
O3-C2-C4: 111.5
C2-C4-N5: 116.4
C4-N5-C6: 116.1
N5-C6-C7: 116.6
C6-C7-O8: 112.1